# Bond lengths and angles (calculated, gas phase, atoms numbered as in the SMILES, hydrogens last)

## C[S@@](=O)[C@H](CN)COc1ccccc1

bond	length (Å)
C1-S2	1.793
S2=O3	1.489
S2-C4	1.842
C4-C5	1.524
C5-N6	1.462
C4-C7	1.512
C7-O8	1.421
O8-C9	1.364
C9:C10	1.395
C10:C11	1.385
C11:C12	1.394
C12:C13	1.386
C13:C14	1.395
C14:C9	1.391

angle	value (degrees)
C1-S2-O3	106.3
C1-S2-C4	97.3
O3-S2-C4	106.5
S2-C4-C5	108.0
S2-C4-C7	109.0
C5-C4-C7	112.1
C4-C5-N6	111.0
C4-C7-O8	107.4
C7-O8-C9	117.2
O8-C9-C10	115.6
O8-C9-C14	124.2
C10-C9-C14	120.2
C9-C10-C11	119.9
C10-C11-C12	120.5

## C[S@@](=O)[C@@H](CN)CS

bond	length (Å)
C1-S2	1.794
S2=O3	1.488
S2-C4	1.827
C4-C5	1.529
C5-N6	1.461
C4-C7	1.525
C7-S8	1.818

angle	value (degrees)
C1-S2-O3	106.8
C1-S2-C4	96.8
O3-S2-C4	104.0
S2-C4-C5	113.5
S2-C4-C7	107.5
C5-C4-C7	115.2
C4-C5-N6	112.0
C4-C7-S8	116.0

## C[S@@](=O)[C@H](CN)CS

bond	length (Å)
C1-S2	1.795
S2=O3	1.489
S2-C4	1.832
C4-C5	1.528
C5-N6	1.458
C4-C7	1.524
C7-S8	1.811

angle	value (degrees)
C1-S2-O3	106.3
C1-S2-C4	98.0
O3-S2-C4	107.3
S2-C4-C5	111.3
S2-C4-C7	106.6
C5-C4-C7	113.7
C4-C5-N6	111.0
C4-C7-S8	113.4

## C[S@@](=O)[C@H](CN)CS(C)(=O)=O

bond	length (Å)
C1-S2	1.793
S2=O3	1.485
S2-C4	1.832
C4-C5	1.535
C5-N6	1.460
C4-C7	1.517
C7-S8	1.774
S8-C9	1.765
S8=O10	1.440
S8=O11	1.432

angle	value (degrees)
C1-S2-O3	106.6
C1-S2-C4	99.5
O3-S2-C4	105.9
S2-C4-C5	111.6
S2-C4-C7	109.2
C5-C4-C7	116.6
C4-C5-N6	112.2
C4-C7-S8	114.6
C7-S8-C9	104.8
C7-S8-O10	107.8
C7-S8-O11	107.7
C9-S8-O10	108.1
C9-S8-O11	107.9
O10-S8-O11	119.6

## C[S@@](=O)[C@@H](CN)Cc1ccc([N+](=O)[O-])cc1

bond	length (Å)
C1-S2	1.795
S2=O3	1.488
S2-C4	1.824
C4-C5	1.531
C5-N6	1.458
C4-C7	1.530
C7-C8	1.505
C8:C9	1.395
C9:C10	1.388
C10:C11	1.386
C11-N12	1.467
N12=O13	1.223
N12-O14	1.222
C11:C15	1.386
C15:C16	1.387
C16:C8	1.397

angle	value (degrees)
C1-S2-O3	106.2
C1-S2-C4	99.5
O3-S2-C4	107.5
S2-C4-C5	106.5
S2-C4-C7	113.6
C5-C4-C7	113.3
C4-C5-N6	111.1
C4-C7-C8	111.2
C7-C8-C9	121.0
C7-C8-C16	120.0
C9-C8-C16	119.0
C8-C9-C10	120.8
C9-C10-C11	118.6
C10-C11-N12	119.0